Reaction enthalpies from bond strengths, calculated (gas phase, 298.15 K, bond dissociation enthalpies in kJ/mol, from a machine-learned potential, ±2 kJ/mol)

COc1ccc2ccc(C=O)nc2c1 + hydrogen chloride (Cl) -> COc1ccc2ccc(Cl)nc2c1 + formaldehyde (C=O)
Broken: C-C in COc1ccc2ccc(C=O)nc2c1 390, Cl-H in hydrogen chloride (Cl) 431
Formed: C-Cl in COc1ccc2ccc(Cl)nc2c1 387, C-H in formaldehyde (C=O) 368
ΔH = 821 - 755 = 66 kJ/mol

COC(=O)CNC(=O)CSC + hydrogen sulfide (S) -> CSCC(=O)S + COC(=O)CN
Broken: C-N in COC(=O)CNC(=O)CSC 415, S-H in hydrogen sulfide (S) 380
Formed: C-S in CSCC(=O)S 311, N-H in COC(=O)CN 421
ΔH = 795 - 732 = 63 kJ/mol